**Bond dissociation enthalpies of CC(=O)CC=CS, computed (gas phase, 298.15 K, from a machine-learned potential, ±1.8 kJ/mol)**

bond: radicals formed | bond dissociation enthalpy (kJ/mol)
C-H: CC(=O)C[C]=CS + hydrogen atom, [H] | 453
C-H: CC(=O)CC=[C]S + hydrogen atom, [H] | 442
C-H: [CH2]C(=O)CC=CS + hydrogen atom, [H] | 402
C-C: [CH2]C(C)=O + [CH]=CS | 401
C-S: [CH]=CCC(C)=O + sulfanyl radical, [SH] | 366
C-C: methyl radical, [CH3] + O=[C]CC=CS | 357
S-H: CC(=O)CC=C[S] + hydrogen atom, [H] | 335
C-H: CC(=O)[CH]C=CS + hydrogen atom, [H] | 328
C-C: acetyl radical, C[C]=O + [CH2]C=CS | 279